**Enthalpies of isomers, calculated (gas phase, 298.15 K)**

C15H22N4O3S2 (±0.04 eV):

| isomer | ΔH relative to the lowest isomer listed (eV) |
| --- | --- |
| N[C@H]1C[C@@H](NC(=O)Nc2cccc(S(N)(=O)=O)c2S)[C@H]2CCC[C@H]21 | 0.000 |
| C=C[C@]12CCSC[C@@]1(S(C)(=O)=O)[C@@H](NN)c1c(OCC)ncnc12 | 2.598 |

C13H16F2N4S (±0.013 eV):

| isomer | ΔH relative to the lowest isomer listed (eV) |
| --- | --- |
| FC(F)[C@H]1CC[C@@H](CNc2cc3nnccc3[nH]2)[C@@H]1S | 0.000 |
| FC(F)[C@H]1CC[C@H](CNc2cc3nnccc3[nH]2)[C@@H]1S | 0.070 |
| FC(F)[C@H]1CC[C@@H](CNc2cc3nnccc3[nH]2)[C@H]1S | 0.082 |
| FC(F)[C@H]1CC[C@H](CNc2cc3nnccc3[nH]2)[C@H]1S | 0.083 |

C14H15BN4O5 (±0.015 eV):

| isomer | ΔH relative to the lowest isomer listed (eV) |
| --- | --- |
| O=C(O)[C@H](B(O)OCCO)c1cccc(/C=N/c2cccnn2)n1 | 0.000 |
| O=C(O)[C@H](B(O)OCCO)c1cccc(/C=N\c2cccnn2)n1 | 0.234 |

C10H10O3S (±0.01 eV):

| isomer | ΔH relative to the lowest isomer listed (eV) |
| --- | --- |
| C=C(CO/C=C/C(=O)O)c1cccs1 | 0.000 |
| C=C(CO/C=C\C(=O)O)c1cccs1 | 0.187 |